# Proton affinities (calculated, isolated molecules, 298.15 K, ±2 kJ/mol)

## N#Cc1cnccc1O

ion formed,atom,proton affinity (kJ/mol)
N#Cc1c[nH+]ccc1O,N,893.7
[NH+]#Cc1cnccc1O,N,798.4
N#Cc1cnccc1[OH2+],O,665.6

## NCc1ccncc1F

ion formed,atom,proton affinity (kJ/mol)
NCc1cc[nH+]cc1F,N,933.9
[NH3+]Cc1ccncc1F,N,895.7

## NCc1ccncc1N

ion formed,atom,proton affinity (kJ/mol)
NCc1cc[nH+]cc1N,N,975.4
Nc1cnccc1C[NH3+],N,922.9
NCc1ccncc1[NH3+],N,914.1